# Calculated reaction enthalpies from bond strengths (gas phase, 298.15 K, bond dissociation enthalpies in kJ/mol, ±2 kJ/mol)

CC(CC1CC1)CN(C)C + hydrogen chloride (Cl) → CC(CC1CC1Cl)CN(C)C + hydrogen ([H][H])
Broken: C-H in CC(CC1CC1)CN(C)C 454.1, Cl-H in hydrogen chloride (Cl) 431.1
Formed: C-Cl in CC(CC1CC1Cl)CN(C)C 386.2, H-H in hydrogen ([H][H]) 435.4
ΔH = 885.2 - 821.6 = 63.6 kJ/mol